# Calculated bond lengths and angles (gas phase, atoms numbered as in the SMILES, hydrogens last)

## c1ccc(CCCCC2CCC2)cc1

{"bond": "C1:C2", "length_angstrom": 1.392}
{"bond": "C2:C3", "length_angstrom": 1.389}
{"bond": "C3:C4", "length_angstrom": 1.396}
{"bond": "C4-C5", "length_angstrom": 1.505}
{"bond": "C5-C6", "length_angstrom": 1.533}
{"bond": "C6-C7", "length_angstrom": 1.525}
{"bond": "C7-C8", "length_angstrom": 1.524}
{"bond": "C8-C9", "length_angstrom": 1.512}
{"bond": "C9-C10", "length_angstrom": 1.548}
{"bond": "C10-C11", "length_angstrom": 1.544}
{"bond": "C11-C12", "length_angstrom": 1.544}
{"bond": "C4:C13", "length_angstrom": 1.393}
{"bond": "C13:C14", "length_angstrom": 1.392}
{"bond": "C14:C1", "length_angstrom": 1.389}
{"bond": "C12-C9", "length_angstrom": 1.545}

{"angle": "C2-C1-C14", "value_degrees": 119.5}
{"angle": "C1-C2-C3", "value_degrees": 120.1}
{"angle": "C2-C3-C4", "value_degrees": 121.0}
{"angle": "C3-C4-C5", "value_degrees": 120.2}
{"angle": "C3-C4-C13", "value_degrees": 118.3}
{"angle": "C5-C4-C13", "value_degrees": 121.5}
{"angle": "C4-C5-C6", "value_degrees": 112.4}
{"angle": "C5-C6-C7", "value_degrees": 114.2}
{"angle": "C6-C7-C8", "value_degrees": 113.9}
{"angle": "C7-C8-C9", "value_degrees": 112.3}
{"angle": "C8-C9-C10", "value_degrees": 118.7}
{"angle": "C8-C9-C12", "value_degrees": 119.2}
{"angle": "C10-C9-C12", "value_degrees": 88.0}
{"angle": "C9-C10-C11", "value_degrees": 88.2}

## COc1ccc(CNC2CC2)nc1

{"bond": "C1-O2", "length_angstrom": 1.415}
{"bond": "O2-C3", "length_angstrom": 1.357}
{"bond": "C3:C4", "length_angstrom": 1.386}
{"bond": "C4:C5", "length_angstrom": 1.394}
{"bond": "C5:C6", "length_angstrom": 1.385}
{"bond": "C6-C7", "length_angstrom": 1.511}
{"bond": "C7-N8", "length_angstrom": 1.456}
{"bond": "N8-C9", "length_angstrom": 1.436}
{"bond": "C9-C10", "length_angstrom": 1.499}
{"bond": "C10-C11", "length_angstrom": 1.507}
{"bond": "C6:N12", "length_angstrom": 1.344}
{"bond": "N12:C13", "length_angstrom": 1.324}
{"bond": "C13:C3", "length_angstrom": 1.400}
{"bond": "C11-C9", "length_angstrom": 1.496}

{"angle": "C1-O2-C3", "value_degrees": 116.4}
{"angle": "O2-C3-C4", "value_degrees": 125.6}
{"angle": "O2-C3-C13", "value_degrees": 116.1}
{"angle": "C4-C3-C13", "value_degrees": 118.3}
{"angle": "C3-C4-C5", "value_degrees": 117.9}
{"angle": "C4-C5-C6", "value_degrees": 120.1}
{"angle": "C5-C6-C7", "value_degrees": 122.5}
{"angle": "C5-C6-N12", "value_degrees": 121.7}
{"angle": "C7-C6-N12", "value_degrees": 115.8}
{"angle": "C6-C7-N8", "value_degrees": 114.3}
{"angle": "C7-N8-C9", "value_degrees": 112.6}
{"angle": "N8-C9-C10", "value_degrees": 116.5}
{"angle": "N8-C9-C11", "value_degrees": 117.1}
{"angle": "C10-C9-C11", "value_degrees": 60.4}

## C=C[C@H](S/C=C/c1ccc(Cl)cc1)[N+](=O)[O-]

{"bond": "C1=C2", "length_angstrom": 1.331}
{"bond": "C2-C3", "length_angstrom": 1.489}
{"bond": "C3-S4", "length_angstrom": 1.810}
{"bond": "S4-C5", "length_angstrom": 1.752}
{"bond": "C5=C6", "length_angstrom": 1.340}
{"bond": "C6-C7", "length_angstrom": 1.464}
{"bond": "C7:C8", "length_angstrom": 1.397}
{"bond": "C8:C9", "length_angstrom": 1.389}
{"bond": "C9:C10", "length_angstrom": 1.387}
{"bond": "C10-Cl11", "length_angstrom": 1.729}
{"bond": "C10:C12", "length_angstrom": 1.391}
{"bond": "C12:C13", "length_angstrom": 1.386}
{"bond": "C3-N14", "length_angstrom": 1.514}
{"bond": "N14=O15", "length_angstrom": 1.223}
{"bond": "N14-O16", "length_angstrom": 1.217}
{"bond": "C13:C7", "length_angstrom": 1.400}

{"angle": "C1-C2-C3", "value_degrees": 121.7}
{"angle": "C2-C3-S4", "value_degrees": 114.6}
{"angle": "C2-C3-N14", "value_degrees": 110.5}
{"angle": "S4-C3-N14", "value_degrees": 108.7}
{"angle": "C3-S4-C5", "value_degrees": 101.9}
{"angle": "S4-C5-C6", "value_degrees": 120.5}
{"angle": "C5-C6-C7", "value_degrees": 125.5}
{"angle": "C6-C7-C8", "value_degrees": 118.7}
{"angle": "C6-C7-C13", "value_degrees": 122.9}
{"angle": "C8-C7-C13", "value_degrees": 118.3}
{"angle": "C7-C8-C9", "value_degrees": 121.4}
{"angle": "C8-C9-C10", "value_degrees": 119.0}
{"angle": "C9-C10-Cl11", "value_degrees": 119.6}
{"angle": "C9-C10-C12", "value_degrees": 121.0}

## C=C[C@H](S/C=C\c1ccc(Cl)cc1)[N+](=O)[O-]

{"bond": "C1=C2", "length_angstrom": 1.330}
{"bond": "C2-C3", "length_angstrom": 1.490}
{"bond": "C3-S4", "length_angstrom": 1.805}
{"bond": "S4-C5", "length_angstrom": 1.754}
{"bond": "C5=C6", "length_angstrom": 1.342}
{"bond": "C6-C7", "length_angstrom": 1.462}
{"bond": "C7:C8", "length_angstrom": 1.400}
{"bond": "C8:C9", "length_angstrom": 1.386}
{"bond": "C9:C10", "length_angstrom": 1.389}
{"bond": "C10-Cl11", "length_angstrom": 1.730}
{"bond": "C10:C12", "length_angstrom": 1.388}
{"bond": "C12:C13", "length_angstrom": 1.389}
{"bond": "C3-N14", "length_angstrom": 1.518}
{"bond": "N14=O15", "length_angstrom": 1.223}
{"bond": "N14-O16", "length_angstrom": 1.216}
{"bond": "C13:C7", "length_angstrom": 1.399}

{"angle": "C1-C2-C3", "value_degrees": 121.7}
{"angle": "C2-C3-S4", "value_degrees": 109.6}
{"angle": "C2-C3-N14", "value_degrees": 110.3}
{"angle": "S4-C3-N14", "value_degrees": 108.9}
{"angle": "C3-S4-C5", "value_degrees": 99.4}
{"angle": "S4-C5-C6", "value_degrees": 126.2}
{"angle": "C5-C6-C7", "value_degrees": 129.0}
{"angle": "C6-C7-C8", "value_degrees": 118.3}
{"angle": "C6-C7-C13", "value_degrees": 123.6}
{"angle": "C8-C7-C13", "value_degrees": 118.1}
{"angle": "C7-C8-C9", "value_degrees": 121.5}
{"angle": "C8-C9-C10", "value_degrees": 119.0}
{"angle": "C9-C10-Cl11", "value_degrees": 119.5}
{"angle": "C9-C10-C12", "value_degrees": 120.9}